**Enthalpies of isomers (computed, isolated molecules, 298.15 K)**

C9H13BrClNO2S2 (±0.011 eV)

| isomer | ΔH relative to the lowest isomer listed (eV) |
| --- | --- |
| C=C[C@]1(Br)CS[C@@](Cl)(C(N)=O)S[C@@H]1CCO | 0.000 |
| C=C[C@]1(Br)CS[C@@](Cl)(C(N)=O)S[C@H]1CCO | 0.083 |
| C=C[C@]1(Br)CS[C@](Cl)(C(N)=O)S[C@@H]1CCO | 0.085 |

C6H12O3S (±0.009 eV)

| isomer | ΔH relative to the lowest isomer listed (eV) |
| --- | --- |
| CC/C=C/COS(C)(=O)=O | 0.000 |
| CC/C=C\COS(C)(=O)=O | 0.026 |

C15H26N4S (±0.013 eV)

| isomer | ΔH relative to the lowest isomer listed (eV) |
| --- | --- |
| C1CCC[C@H](NC[C@@H]2CCCCc3n[nH]nc32)SCC1 | 0.000 |
| C1CCC[C@H](NC[C@H]2CCCCc3n[nH]nc32)SCC1 | 0.033 |

C6H9N3O (±0.02 eV)

| isomer | ΔH relative to the lowest isomer listed (eV) |
| --- | --- |
| COc1c(N)ccnc1N | 0.000 |
| C=Cc1n[nH]nc1OCC | 1.608 |

C8H12F3NO (±0.01 eV)

| isomer | ΔH relative to the lowest isomer listed (eV) |
| --- | --- |
| CN(C)C/C=C/C(=O)CC(F)(F)F | 0.000 |
| CN(C)C/C=C\C(=O)CC(F)(F)F | 0.064 |

C11H10N2O (±0.01 eV)

| isomer | ΔH relative to the lowest isomer listed (eV) |
| --- | --- |
| N#CC/C=N/C(=O)Cc1ccccc1 | 0.000 |
| N#CC/C=N\C(=O)Cc1ccccc1 | 0.006 |

C4H7F2NO2Si (±0.009 eV)

| isomer | ΔH relative to the lowest isomer listed (eV) |
| --- | --- |
| O=C(CC(F)F)O/N=C\[SiH3] | 0.000 |
| O=C(CC(F)F)O/N=C/[SiH3] | 0.006 |

C5H12N2S (±0.008 eV)

| isomer | ΔH relative to the lowest isomer listed (eV) |
| --- | --- |
| CN(C)C/C=N/CS | 0.000 |
| CN(C)C/C=N\CS | 0.124 |